Distorted molecules: calculated positions (Å), displacements from the relaxed shape (Å), forces (eV/Å, ±0.009) and work on the way back, half of force times distance (eV); atoms in the order of the SMILES, hydrogens last

COc1ccc([C@H]2C(=O)OC[C@@H]2N)cc1

atom	x (Å)	y (Å)	z (Å)	dx (Å)	dy (Å)	dz (Å)	Fx (eV/Å)	Fy (eV/Å)	Fz (eV/Å)	work (eV)
C1	3.042	3.597	-1.031	0.028	0.020	0.028	-0.574	-0.558	-3.176	0.058
O2	1.687	3.509	-0.892	0.074	0.018	-0.010	-3.577	-0.579	1.120	0.143
C3	1.083	2.336	-0.385	-0.038	0.034	0.066	6.982	0.665	-1.688	0.177
C4	1.886	1.239	-0.182	-0.007	0.064	0.011	-0.193	-3.212	0.676	0.098
C5	1.287	-0.036	0.226	0.018	-0.041	-0.022	0.668	0.839	0.836	0.020
C6	-0.094	-0.081	0.480	0.009	-0.021	0.044	0.208	2.851	-1.758	0.068
C7	-0.739	-1.334	0.820	0.021	0.004	-0.029	-3.003	-0.346	1.286	0.051
C8	-1.810	-1.227	1.961	0.016	-0.021	0.032	-0.397	-0.575	-1.549	0.022
O9	-1.833	-0.453	2.854	0.052	-0.029	0.026	-0.283	0.008	0.562	0.000
O10	-2.822	-2.186	1.724	-0.045	-0.028	-0.010	0.823	1.422	0.570	0.041
C11	-2.506	-2.925	0.557	-0.040	0.018	-0.016	3.259	-2.009	2.714	0.105
C12	-1.554	-2.103	-0.234	-0.029	-0.019	0.021	0.783	1.983	-1.024	0.041
N13	-0.816	-2.856	-1.191	-0.041	0.018	0.013	2.202	-1.483	-0.467	0.062
C14	-0.872	1.147	0.172	-0.009	0.060	-0.002	1.749	-3.758	0.855	0.121
C15	-0.205	2.251	-0.266	0.059	0.000	-0.002	-5.772	1.505	0.699	0.171
H16	3.197	4.594	-1.371	-0.014	0.007	0.032	0.371	0.647	-0.517	0.009
H17	3.369	2.860	-1.786	0.008	-0.003	0.022	0.324	0.401	0.215	-0.003
H18	3.550	3.483	-0.169	0.009	0.081	-0.049	1.745	-0.661	3.087	0.095
H19	2.946	1.233	-0.399	-0.017	0.045	-0.079	-0.102	0.194	0.178	0.002
H20	1.919	-0.957	0.532	0.040	-0.093	0.075	-0.923	1.761	-0.891	0.134
H21	-0.071	-1.999	1.263	-0.063	0.025	0.008	1.609	-1.328	0.516	0.065
H22	-2.003	-3.932	0.936	-0.031	-0.065	0.048	-0.736	1.817	-0.969	0.071
H23	-3.348	-3.188	0.059	0.048	-0.001	-0.011	-2.597	-0.589	-1.419	0.054
H24	-2.100	-1.324	-0.801	0.011	0.029	0.015	-0.062	-0.380	0.234	0.004
H25	-0.187	-2.299	-1.819	0.045	-0.023	-0.007	-1.068	-0.434	1.058	0.023
H26	-0.170	-3.535	-0.692	-0.045	-0.049	0.035	-1.089	1.053	-0.838	0.016
H27	-1.933	1.039	0.305	0.000	-0.035	-0.030	-0.269	0.601	-0.046	0.010
H28	-0.788	3.146	-0.418	0.056	0.004	0.039	-0.077	0.160	-0.262	0.007

Sum of the work: 1.664 eV. Energy above the relaxed shape: 1.665 eV

CC(=O)NC1=NCCO1

atom	x (Å)	y (Å)	z (Å)	dx (Å)	dy (Å)	dz (Å)	Fx (eV/Å)	Fy (eV/Å)	Fz (eV/Å)	work (eV)
C1	-0.613	-2.183	1.254	0.019	-0.028	0.008	-0.292	3.237	-1.531	0.054
C2	0.266	-2.331	0.048	0.024	-0.017	0.007	-1.010	0.628	0.898	0.014
O3	0.661	-3.381	-0.369	0.020	0.000	-0.002	0.505	-0.925	-0.422	-0.005
N4	0.584	-1.172	-0.636	-0.029	-0.006	0.020	1.254	0.569	-1.634	0.036
C5	0.310	0.162	-0.426	0.007	0.015	-0.011	-0.839	0.354	1.383	0.008
N6	-0.415	0.689	0.519	0.009	0.044	0.020	0.704	-2.785	-1.250	0.071
C7	-0.372	2.071	0.340	-0.045	-0.028	0.020	3.075	2.371	-0.447	0.107
C8	0.333	2.309	-1.046	0.007	0.041	0.012	-2.221	-2.303	-0.858	0.060
O9	0.924	0.971	-1.332	0.020	0.000	-0.017	-0.749	0.331	0.616	0.013
H10	-1.548	-1.651	0.973	0.009	-0.001	-0.007	0.555	-0.388	-0.004	-0.003
H11	-0.845	-3.072	1.676	-0.020	0.071	0.031	-0.428	-2.797	1.134	0.077
H12	-0.170	-1.499	1.958	-0.026	0.026	-0.029	0.312	0.117	0.323	0.007
H13	1.195	-1.339	-1.459	0.006	0.002	0.004	-0.743	0.129	0.970	0.000
H14	-1.309	2.549	0.356	0.003	-0.007	-0.011	-1.212	0.469	0.185	0.004
H15	0.310	2.549	1.094	0.027	0.030	-0.026	-0.847	-0.350	-0.183	0.014
H16	1.140	2.968	-1.103	0.017	-0.036	-0.009	0.901	1.246	0.069	0.015
H17	-0.445	2.466	-1.851	-0.043	-0.004	-0.011	1.035	0.097	0.754	0.027

Sum of the work: 0.500 eV. Energy above the relaxed shape: 0.497 eV

O=C[C@@H]1C=C[C@H](Cc2ccccc2)C=C1

atom	x (Å)	y (Å)	z (Å)	dx (Å)	dy (Å)	dz (Å)	Fx (eV/Å)	Fy (eV/Å)	Fz (eV/Å)	work (eV)
O1	-2.529	1.142	-2.275	0.000	0.000	0.000	-0.002	0.002	-0.004	0.000
C2	-1.536	0.815	-1.672	0.000	0.000	0.000	0.006	-0.005	0.016	0.000
C3	-0.127	0.901	-2.245	0.000	0.000	0.000	-0.012	-0.010	0.019	0.000
C4	0.456	-0.482	-2.297	0.000	0.000	0.000	-0.012	-0.030	0.001	0.000
C5	1.422	-0.898	-1.477	0.000	0.000	0.000	0.048	0.079	-0.082	0.000
C6	2.055	-0.040	-0.425	0.000	0.000	0.000	0.230	-0.997	0.248	0.000
C7	1.813	-0.700	1.009	0.046	-0.122	0.007	-3.275	9.091	0.089	0.630
C8	0.310	-0.574	1.369	0.000	0.000	0.000	0.916	-1.081	-0.151	0.000
C9	-0.502	-1.674	1.087	0.000	0.000	0.000	-0.178	0.031	0.035	0.000
C10	-1.859	-1.657	1.388	0.000	0.000	0.000	-0.075	0.026	-0.010	0.000
C11	-2.428	-0.532	1.978	0.000	0.000	0.000	0.032	-0.051	-0.016	0.000
C12	-1.629	0.568	2.269	0.000	0.000	0.000	-0.011	-0.022	-0.069	0.000
C13	-0.272	0.545	1.966	0.000	0.000	0.000	0.374	0.026	-0.087	0.000
C14	1.653	1.396	-0.568	0.000	0.000	0.000	-0.017	-0.206	0.430	0.000
C15	0.688	1.821	-1.383	0.000	0.000	0.000	-0.024	-0.020	-0.019	0.000
H16	-1.589	0.421	-0.642	0.000	0.000	0.000	-0.001	-0.002	-0.004	0.000
H17	-0.232	1.310	-3.251	0.000	0.000	0.000	0.000	0.014	-0.019	0.000
H18	0.039	-1.161	-3.030	0.000	0.000	0.000	-0.012	0.003	0.002	0.000
H19	1.785	-1.916	-1.560	0.000	0.000	0.000	-0.003	0.008	-0.010	0.000
H20	3.143	-0.102	-0.543	0.000	0.000	0.000	0.043	0.051	-0.123	0.000
H21	2.161	-1.594	1.066	0.000	0.000	0.000	2.164	-5.666	0.333	0.000
H22	2.327	0.032	1.714	0.000	0.000	0.000	-0.193	-1.256	-0.595	0.000
H23	-0.066	-2.551	0.627	0.000	0.000	0.000	-0.012	0.000	0.016	0.000
H24	-2.471	-2.518	1.163	0.000	0.000	0.000	-0.017	-0.010	-0.003	0.000
H25	-3.482	-0.516	2.211	0.000	0.000	0.000	-0.022	0.002	0.005	0.000
H26	-2.062	1.445	2.731	0.000	0.000	0.000	0.019	-0.003	-0.005	0.000
H27	0.343	1.405	2.193	0.000	0.000	0.000	0.007	0.012	0.035	0.000
H28	2.192	2.116	0.039	0.000	0.000	0.000	-0.003	0.016	-0.009	0.000
H29	0.447	2.876	-1.429	0.000	0.000	0.000	0.029	-0.002	-0.021	0.000

Sum of the work: 0.630 eV. Energy above the relaxed shape: 0.577 eV